Computed electron affinities of radicals (gas phase, 298.15 K, machine-learned potential, ±0.5 kcal/mol)

| radical | anion | electron affinity (kcal/mol) |
| --- | --- | --- |
| [CH2]C(=O)NC1CC(S(C)(=O)=O)C(=O)O1 | [CH2-]C(=O)NC1CC(S(C)(=O)=O)C(=O)O1 | 53.9 |
| CC(=O)[N]C1CC(S(C)(=O)=O)C(=O)O1 | CC(=O)[N-]C1CC(S(C)(=O)=O)C(=O)O1 | 85.0 |
| CC(=O)NC1C[C](S(C)(=O)=O)C(=O)O1 | CC(=O)NC1C[C-](S(C)(=O)=O)C(=O)O1 | 75.6 |
| [CH2]S(=O)(=O)C1CC(NC(C)=O)OC1=O | [CH2-]S(=O)(=O)C1CC(NC(C)=O)OC1=O | 69.6 |
| [CH2]C(=O)Nc1c[nH]c(F)n1 | [CH2-]C(=O)Nc1c[nH]c(F)n1 | 41.0 |
| CC(=O)[N]c1c[nH]c(F)n1 | CC(=O)[N-]c1c[nH]c(F)n1 | 58.2 |
| CC(=O)NC1=C[N]C(F)=N1 | CC(=O)Nc1c[n-]c(F)n1 | 62.7 |
| CSCOC(=O)c1cccc([NH])c1 | CSCOC(=O)c1cccc([NH-])c1 | 45.9 |
| [O]C(=O)c1ccc(CO)[nH]1 | O=C([O-])c1ccc(CO)[nH]1 | 87.5 |
| [O]Cc1ccc(C(=O)O)[nH]1 | O=C(O)c1ccc(C[O-])[nH]1 | 61.8 |
| O=C(O)C1=CC=C(CO)[N]1 | O=C(O)c1ccc(CO)[n-]1 | 73.0 |
| [CH2]C(=O)c1ccncc1CN | [CH2-]C(=O)c1ccncc1CN | 60.2 |
| CC(=O)c1ccncc1C[NH] | CC(=O)c1ccncc1C[NH-] | 35.4 |
| C=COC(=O)[CH]B(O)O | C=COC(=O)[CH-]B(O)O | 67.3 |
| C=COC(=O)CB([O])O | C=COC(=O)CB([O-])O | 79.4 |